# Electron affinities of radicals (computed, gas phase, 298.15 K, ±0.5 kcal/mol)

radical	anion	electron affinity (kcal/mol)
O=C[C]1NCCCCN1	O=C[C-]1NCCCCN1	17.8
O=CC1[N]CCCCN1	O=CC1[N-]CCCCN1	32.9